# Calculated tautomeric equilibria (gas phase, 298.15 K, ±0.5 kcal/mol)

| tautomer A | tautomer B | ΔH (A to B) (kcal/mol) | ΔG (A to B) (kcal/mol) | B at equilibrium (%) |
| --- | --- | --- | --- | --- |
| COC(=O)C(O)=CC=C(O)Cl | COC(=O)C(O)C=CC(=O)Cl | -5.7 | -6.7 | >99 |
| COC(O)C(=O)C=CC(=O)Cl | COC(=O)C(O)C=CC(=O)Cl | -16.4 | -15.8 | >99 |
| COC(=O)C(=O)CCC(=O)Cl | COC(=O)C(O)C=CC(=O)Cl | 8.3 | 8.4 | <1 |
| COC(=O)C(O)=CCC(=O)Cl | COC(=O)C(O)C=CC(=O)Cl | 3.4 | 3.0 | <1 |